Effects of one substituent, computed (isolated molecules, 298.15 K, from a machine-learned potential, ±0.03 eV):

**Bond dissociation enthalpy**

substituent: molecule | product | bond dissociation enthalpy (eV)
4-chlorophenyl: CC(=O)OC(O)(C#N)Cc1ccc(Cl)cc1 | CC(=O)O[C](O)C#N + [CH2]c1ccc(Cl)cc1 | 3.156
4-pyridyl: CC(=O)OC(O)(C#N)Cc1ccncc1 | CC(=O)O[C](O)C#N + [CH2]c1ccncc1 | 3.180
methylthio: CSCC(O)(C#N)OC(C)=O | [CH2]SC + CC(=O)O[C](O)C#N | 3.301
trimethylsilyl: CC(=O)OC(O)(C#N)C[Si](C)(C)C | CC(=O)O[C](O)C#N + [CH2][Si](C)(C)C | 3.638
cyclobutyl: CC(=O)OC(O)(C#N)CC1CCC1 | CC(=O)O[C](O)C#N + [CH2]C1CCC1 | 3.676
propargyl: C#CCCC(O)(C#N)OC(C)=O | C#CC[CH2] + CC(=O)O[C](O)C#N | 3.718
H: CC(=O)OC(C)(O)C#N | CC(=O)O[C](O)C#N + [CH3] | 3.727

mercapto: O=C(Cc1ccccc1)Nc1cccc(S)c1 | O=C(Cc1ccccc1)Nc1[c]c(S)ccc1 + [H] | 4.905
hydroxymethyl: O=C(Cc1ccccc1)Nc1cccc(CO)c1 | O=C(Cc1ccccc1)Nc1[c]c(CO)ccc1 + [H] | 4.913
ethyl: CCc1cccc(NC(=O)Cc2ccccc2)c1 | CCc1[c]c(NC(=O)Cc2ccccc2)ccc1 + [H] | 4.914
amino: Nc1cccc(NC(=O)Cc2ccccc2)c1 | Nc1[c]c(NC(=O)Cc2ccccc2)ccc1 + [H] | 4.935
formyl: O=Cc1cccc(NC(=O)Cc2ccccc2)c1 | O=Cc1[c]c(NC(=O)Cc2ccccc2)ccc1 + [H] | 4.950
bromo: O=C(Cc1ccccc1)Nc1cccc(Br)c1 | O=C(Cc1ccccc1)Nc1[c]c(Br)ccc1 + [H] | 4.970
chloro: O=C(Cc1ccccc1)Nc1cccc(Cl)c1 | O=C(Cc1ccccc1)Nc1[c]c(Cl)ccc1 + [H] | 4.991
fluoro: O=C(Cc1ccccc1)Nc1cccc(F)c1 | O=C(Cc1ccccc1)Nc1[c]c(F)ccc1 + [H] | 5.016

**Exchange of chlorine for hydroxyl with O**

substituent: molecule | product | reaction enthalpy (eV)
trifluoromethyl: FC(F)(F)CCCCl | OCCCC(F)(F)F + Cl | 0.247
difluoromethyl: FC(F)CCCCl | OCCCC(F)F + Cl | 0.256
cyanomethyl: N#CCCCCCl | N#CCCCCO + Cl | 0.269
ethynyl: C#CCCCCl | C#CCCCO + Cl | 0.276
chloromethyl: ClCCCCCl | OCCCCCl + Cl | 0.284
tert-butyl: CC(C)(C)CCCCl | CC(C)(C)CCCO + Cl | 0.293
4-methylphenyl: Cc1ccc(CCCCl)cc1 | Cc1ccc(CCCO)cc1 + Cl | 0.301
phenyl: ClCCCc1ccccc1 | OCCCc1ccccc1 + Cl | 0.309